Calculated geometry and vibrations (gas phase, Å, at the energy minimum)

N#C[C@H](CCC(=O)O)CC(=O)O, C7H9NO4:

Vibrational wavenumbers, cm⁻¹: 32, 41, 48, 56, 95, 139, 152, 230, 275, 282, 307, 429, 504, 516, 529, 545, 595, 635, 645, 661, 668, 783, 836, 892, 898, 970, 1019, 1071, 1106, 1124, 1157, 1178, 1216, 1228, 1254, 1304, 1324, 1339, 1384, 1400, 1432, 1439, 1466, 1470, 1487, 1812, 1826, 2291, 3056, 3060, 3061, 3092, 3102, 3110, 3116, 3770, 3771
Zero-point energy: 101.8 kcal/mol
Entropy at 298.15 K (vibrations below 60 cm^-1 counted as 60): 470.5 J/(mol K)
Rotational constants (GHz): 1.700, 0.455, 0.422

21
N#C[C@H](CCC(=O)O)CC(=O)O C7H9NO4
H -0.7892 -2.3396 -0.4261
H -0.7693 -2.0630 -3.8622
H 1.5063 1.5854 0.6766
H 1.6919 -0.5465 -0.4336
H -0.4725 0.6752 -0.5689
H 1.1221 -1.4000 0.9997
O 0.3263 -0.4653 -2.6718
O 0.2920 3.3669 2.2730
H 0.8014 -2.8944 -0.8759
H -0.2762 4.1469 2.3084
H 0.8659 0.9256 2.1690
C 0.5838 1.2987 1.1848
C 0.1712 -2.0057 -0.8222
C -0.2427 2.5455 1.3503
C -0.0374 -1.5260 -2.2324
C 0.8060 -0.9451 0.0602
O -1.2404 2.8057 0.7348
O -0.6815 -2.4408 -2.9779
C -1.3142 -0.2577 1.0839
C -0.1306 0.2297 0.3651
N -2.2131 -0.6953 1.6651

COc1ncc(Br)cn1, C5H5BrN2O:

Vibrational wavenumbers, cm⁻¹: 75, 145, 175, 204, 271, 305, 324, 421, 525, 535, 640, 675, 813, 854, 959, 991, 1027, 1084, 1146, 1187, 1199, 1225, 1304, 1374, 1405, 1441, 1498, 1508, 1514, 1590, 1624, 3061, 3142, 3176, 3186, 3191
Zero-point energy: 62.6 kcal/mol
Entropy at 298.15 K (vibrations below 60 cm^-1 counted as 60): 380.9 J/(mol K)
Rotational constants (GHz): 5.013, 0.486, 0.444

14
COc1ncc(Br)cn1 C5H5BrN2O
C 0.6081 0.1709 -0.1102
H 1.6671 1.6119 -2.7781
C -0.9308 -0.9713 1.7102
H 0.0822 1.9355 -2.0230
C 0.4314 -0.7820 1.9252
H 0.8971 -1.0992 2.8493
C 0.8457 1.1855 -2.2139
N 1.2115 -0.2115 1.0198
O 1.4299 0.7384 -0.9907
H 0.3996 0.3545 -2.7544
H -2.4981 -0.6519 0.2710
Br -2.0175 -1.7846 3.0082
N -0.6780 0.0412 -0.4190
C -1.4483 -0.5374 0.5056

NC[C@H](CCO)N=O, C4H10N2O2:

Vibrational wavenumbers, cm⁻¹: 49, 67, 104, 192, 244, 279, 307, 329, 391, 441, 495, 599, 762, 823, 872, 914, 937, 976, 1051, 1061, 1091, 1119, 1136, 1184, 1251, 1289, 1292, 1340, 1363, 1392, 1408, 1437, 1478, 1509, 1513, 1521, 1590, 1658, 2990, 3012, 3028, 3030, 3089, 3094, 3100, 3504, 3568, 3588
Zero-point energy: 96.4 kcal/mol
Entropy at 298.15 K (vibrations below 60 cm^-1 counted as 60): 392.1 J/(mol K)
Rotational constants (GHz): 2.994, 1.373, 1.025

18
NC[C@H](CCO)N=O C4H10N2O2
H -0.9374 -1.3881 1.7398
H -1.7863 0.8386 1.3618
O -0.8242 0.8147 -1.9382
H 0.6579 0.6122 1.2830
H -2.7636 -0.2167 0.6116
N -1.8334 0.1797 0.5953
N 1.4700 -1.3243 1.3004
O 2.2152 -0.8737 2.1361
H 2.1903 0.1439 -0.6283
H 0.5146 1.9898 -0.8764
H 1.0219 -0.9882 -1.3060
H -1.3764 0.7300 -1.1423
H -0.9754 -1.6218 -0.0051
C 1.1221 -0.0706 -0.7236
H 1.0806 1.2718 -2.3803
C 0.4830 1.0814 -1.4901
C 0.5757 -0.3011 0.6852
C -0.8347 -0.8775 0.7773

CC[C@H]1C[C@H](OC)CC[C@@H]1Cl, C9H17ClO:

Vibrational wavenumbers, cm⁻¹: 50, 67, 86, 92, 187, 200, 216, 248, 258, 301, 337, 344, 402, 416, 440, 469, 540, 695, 759, 778, 808, 849, 901, 905, 949, 978, 999, 1028, 1058, 1082, 1103, 1115, 1140, 1152, 1170, 1184, 1199, 1212, 1242, 1247, 1278, 1303, 1322, 1342, 1358, 1375, 1377, 1386, 1390, 1400, 1412, 1420, 1476, 1480, 1490, 1496, 1498, 1508, 1509, 1518, 1520, 2981, 2998, 3016, 3023, 3038, 3039, 3042, 3054, 3058, 3061, 3089, 3090, 3104, 3109, 3112, 3122, 3137
Zero-point energy: 157.5 kcal/mol
Entropy at 298.15 K (vibrations below 60 cm^-1 counted as 60): 455.8 J/(mol K)
Rotational constants (GHz): 1.147, 0.697, 0.506

28
CC[C@H]1C[C@H](OC)CC[C@@H]1Cl C9H17ClO
C -0.1460 -0.8122 0.6781
C -0.1876 -1.4603 2.0599
H -1.1421 -0.8651 0.2292
H 0.6921 2.3833 -0.4410
H -0.6190 1.7849 -3.1084
C 0.8961 -0.8560 -1.6291
C 0.2621 0.6627 0.7746
H 1.2388 0.7332 1.2642
H -2.1799 2.2813 -2.4352
O -0.9750 1.3802 -1.0952
H 2.3107 0.6711 -1.0506
H 0.8018 -1.3726 2.5206
H -0.0875 -0.9167 -2.0973
H -2.2261 -0.8941 2.5118
H -0.7131 3.2034 -2.0418
Cl 0.3418 -3.2406 -0.5052
H -1.3005 -1.4207 3.9148
H 1.8116 -1.5656 0.1898
C 1.3112 0.6035 -1.4884
H -1.0272 0.1749 3.2341
C 0.3458 1.3504 -0.5757
H -0.3817 -2.5257 1.9401
C 0.8201 -1.5203 -0.2654
C -1.2425 -0.8621 2.9818
H -0.4532 1.2018 1.3940
H 1.3684 1.0771 -2.4686
C -1.1162 2.2032 -2.2297
H 1.5972 -1.3992 -2.2614